**(CaS)3 clusters by shape (machine-learned potential, ±1.7 kJ/mol), calculated**

| shape | neighbours per atom | length × width × height (Å) | energy above the lowest (kJ/mol) |
| --- | --- | --- | --- |
| chain | 1.7 | 12.7 × 0.1 × 0.1 | 360 |
| flat sheet | 2.3 | 5.2 × 2.9 × 0.0 | 0 |
| flat ring | 2.0 | 5.0 × 4.6 × 0.0 | 17 |

Lowest (Å):
S (0.14, -0.50, 3.94); Ca (1.18, 1.41, 2.79); Ca (-1.06, -0.97, 1.66); S (-2.28, -1.61, -0.57); S (0.21, 1.28, 0.42); Ca (-1.15, 0.35, -1.54)

* * *

**(KCl)2 clusters by shape (±0.017 eV)**

| shape | neighbours per atom | length × width × height (Å) | energy above the lowest (eV) |
| --- | --- | --- | --- |
| chain | 1.5 | 8.4 × 0.1 × 0.0 | 1.06 |
| flat ring | 2.0 | 3.0 × 2.9 × 0.0 | 0.00 |

Lowest (Å):
atom,x,y,z
K,0.024,0.181,0.214
Cl,0.009,0.072,3.066
Cl,0.031,3.036,0.139
K,0.015,2.927,2.991